**Geometry (computed, gas phase, Å, at the energy minimum)**

36
C15H19NO
H -1.0799 -0.6246 5.7903
N 2.6447 -1.6206 -5.9371
O -1.1650 0.1687 0.7401
H 2.6698 -2.5787 -6.2447
H -0.8168 -2.6923 -3.1617
H -2.6807 -0.0086 5.3472
H 0.5959 -3.1139 -5.1244
H -1.4300 2.8393 1.1845
H -2.5449 1.0273 2.7667
C -0.6245 0.9051 1.8425
C -0.5132 2.3602 1.5104
H 3.5754 -1.2435 -5.8673
C -1.0917 1.1620 4.3980
H -0.6760 -1.2986 3.4165
C 2.0893 -0.3095 -3.9688
C -1.6563 -0.1428 5.0043
C -1.6129 -0.7690 3.5923
C 0.7994 -2.2607 -4.4899
C 1.2798 -0.0675 -2.8706
H -1.4912 2.1093 4.7514
C -0.6317 -0.7303 -1.3672
C -1.5464 0.6593 3.0103
C 0.6166 3.0573 1.6156
H 0.6183 0.5743 -0.2416
C 0.2233 -0.9244 -2.5394
C -0.3165 0.0310 -0.3155
H -0.0031 1.1930 4.4602
H 0.3695 0.5076 2.0839
H -1.5739 -1.2648 -1.3434
C -0.0020 -2.0150 -3.3831
C 1.8651 -1.4151 -4.7925
H 1.4663 0.8148 -2.2731
H 1.5368 2.5832 1.9325
H 2.8940 0.3754 -4.2049
H 0.6529 4.1141 1.3949
H -2.4402 -1.4021 3.2838

Structure: C=C[C@H](O/C=C/c1ccc(N)cc1)C1CCC1

32
C13H17PS
C -0.3034 1.9918 0.1749
H 0.8845 1.1865 2.5301
H -1.2610 -4.8698 -2.9731
H -1.6770 -0.9041 -3.7071
H 0.9465 -2.6971 0.8497
S -1.7308 -0.1041 -0.7819
C 0.8706 4.0751 0.7615
C -1.1167 -2.4352 0.4993
H -1.6310 -2.4800 -4.5015
C 0.5667 2.7478 1.0786
C 1.1192 2.2025 2.2445
H 0.1130 -4.0291 -2.2269
H -0.1875 -3.3064 2.1782
H -0.1494 0.0552 1.0399
C -1.2965 -1.9204 -3.6285
H 2.9124 4.8608 3.3490
C 2.2606 4.2752 2.7165
C -1.0130 -1.7789 -0.8347
C -0.0634 -2.8329 1.2150
H -1.1163 -4.8142 -1.2151
H -2.1220 -2.5699 0.8834
C -0.9513 -4.2511 -2.1314
P -1.9724 -2.7252 -2.1237
H 0.4438 4.5125 -0.1319
C 1.7095 4.8329 1.5698
H 1.9299 5.8570 1.3036
C 1.9594 2.9565 3.0496
H 0.0322 -1.6996 -1.1461
H -0.2055 -1.8948 -3.6189
H 2.3759 2.5176 3.9455
C -0.5789 0.6829 0.2678
H -0.7481 2.5587 -0.6359

Structure: C=C[C@H](S/C=C/c1ccccc1)P(C)C

32
C13H17PS
C 1.8651 2.6536 2.6802
H -2.2356 -2.4569 -4.3749
H -0.8730 0.2663 -3.4186
H 0.4391 -1.1560 -1.8612
C -1.8216 0.1346 -2.8955
P -1.9666 -1.5408 -2.1599
H -0.7185 -3.4682 -0.1774
H -0.4200 4.8371 3.8989
H 2.6797 0.3035 1.8360
C 1.0755 -0.4507 0.7894
H -0.5123 -2.1997 -4.0352
H -1.9067 0.8886 -2.1154
C -0.8677 2.9181 3.0450
H 2.9335 2.5483 2.5426
H -2.6391 0.2789 -3.6014
H 1.3445 -4.5921 -0.8411
C 1.3549 3.8045 3.2625
H -1.0355 0.9690 2.1913
C 1.6268 0.4487 1.6227
H 2.0262 4.5908 3.5781
C -1.4599 -2.5401 -3.6140
H -1.9339 3.0093 3.1984
H 1.6885 -1.2636 0.4190
H 1.8661 -3.0947 -1.7935
C -0.3568 1.7655 2.4590
C 1.1318 -3.5843 -1.1667
C -0.0180 3.9437 3.4428
S -0.5735 -0.4974 0.2158
H -1.3681 -3.5874 -3.3335
C -0.3480 -1.5820 -1.2326
C 0.0032 -2.9672 -0.8135
C 1.0201 1.6205 2.2525

Structure: C=C[C@H](S/C=C\c1ccccc1)P(C)C

16
C7H7BrS
H 1.8143 2.7712 -1.1051
H 0.3501 1.0487 -1.6477
C 1.0696 0.5067 1.6242
H 0.2291 -1.0548 2.8191
S 2.1741 2.4933 0.1516
H -0.8678 -0.9064 -2.5291
Br -3.0503 -0.1271 -1.6613
C -1.3250 -1.0535 -1.5570
C 1.1089 1.1053 0.3638
H -1.1677 -1.9613 0.9864
H -1.5728 -2.0992 -1.4141
C 0.2539 -0.5950 1.8416
C -0.5281 -1.1067 0.8133
C -0.4913 -0.5145 -0.4464
C 0.3287 0.5900 -0.6671
H 1.6744 0.9033 2.4281

Structure: Sc1cccc(CBr)c1

19
C6H6F2N2O2S
C -0.3020 -0.8184 2.2511
O -1.7199 0.8061 -0.8478
C 1.1826 0.3465 -1.1914
H -0.7910 -1.5282 2.9101
F -0.0205 -1.6123 -1.5127
H 0.6099 -1.2670 1.8536
C 0.5310 -0.5655 -2.1919
F 1.4449 -1.0652 -3.0412
N 1.3356 1.6691 0.6739
H -1.1640 1.6224 0.9669
O -2.1606 -1.1575 0.7853
S 2.8077 1.6115 -0.0165
C 0.5269 0.9336 -0.0685
C -0.9210 0.7867 0.2998
C -1.2047 -0.4890 1.1047
H -0.0112 0.0814 2.7904
H -2.3446 0.0724 -0.7297
H -0.2604 -0.0800 -2.7564
N 2.4614 0.6534 -1.2796

Structure: CC(=O)[C@H](O)c1nsnc1C(F)F

20
C10H8ClN
C 0.4101 -0.4488 -0.4027
C 0.8793 1.9062 -0.1025
H -2.1281 -0.2451 0.0077
C -1.5180 -1.8023 -1.3123
H 0.2886 1.0223 -1.9590
H 0.6181 -1.6621 1.3539
H 0.4487 -2.5110 -0.9488
H 1.2849 0.2187 2.8152
C 0.6917 -0.6626 0.9463
N 1.8659 3.6493 2.7733
C 0.5069 0.8450 -0.9144
C 1.1589 1.6776 1.2457
C 1.5495 2.7686 2.0909
Cl -4.0938 -1.3667 -0.7105
H 0.3182 -1.4149 -2.3027
C -2.3949 -1.0698 -0.6347
H 0.9578 2.9063 -0.5030
C 1.0646 0.3881 1.7714
C -0.0287 -1.5863 -1.2810
H -1.8797 -2.6126 -1.9330

Structure: N#Cc1ccc(C/C=C/Cl)cc1